**Electron affinities of radicals, calculated (isolated molecules, 298.15 K, ±0.02 eV)**

radical: anion, electron affinity (eV)
- C[N]c1c[nH]nn1: C[N-]c1c[nH]nn1, 1.400
- CSCC#CCC[O]: CSCC#CCC[O-], 2.170
- [CH2]C(=O)Oc1cnco1: [CH2-]C(=O)Oc1cnco1, 2.470
- CNC1=C[N]N=N1: CNc1c[n-]nn1, 2.526